Geometry (calculated, gas phase, Å, at the energy minimum):

N#CC[C@@H]1C(=O)NC(=O)[C@H]1c1ccccc1, C12H10N2O2

26
N#CC[C@@H]1C(=O)NC(=O)[C@H]1c1ccccc1 C12H10N2O2
C -2.1123 -0.6178 -2.9177
H 2.6059 -1.7158 1.4953
N 0.3572 -1.5926 3.7123
H -0.9325 0.9082 -3.8629
C -0.0411 0.4550 0.6867
C 0.9034 -1.5706 2.6938
C -0.5008 0.7580 -1.7707
H -0.6064 0.0981 1.5538
H 0.2281 1.5586 -1.7936
O 3.2703 0.8392 1.9986
H -3.1535 -2.0442 -1.6976
O -0.6353 2.8374 0.7463
C 1.5462 -1.4911 1.3820
C 1.3870 -0.1070 0.7616
H 1.1016 -2.2447 0.7329
C 2.1784 0.9583 1.5064
H 1.8073 -0.1441 -0.2467
C -1.7503 -0.8953 -0.5530
C -0.7899 0.1128 -0.5682
N 1.4201 2.1105 1.4763
C -2.4082 -1.2621 -1.7232
H -2.6250 -0.8975 -3.8267
H -1.9904 -1.3904 0.3795
H 1.7488 2.9918 1.8374
C 0.1500 1.9493 0.9359
C -1.1587 0.3959 -2.9386

Rotational constants (GHz): 0.857, 0.394, 0.325

N#Cc1ccc([C@@H]2C(=O)NC(=O)[C@H]2Br)cc1, C11H7BrN2O2

23
N#Cc1ccc([C@@H]2C(=O)NC(=O)[C@H]2Br)cc1 C11H7BrN2O2
H -3.0860 -2.9005 0.0450
C -1.6999 -0.2499 1.4254
H -0.6397 -0.1532 -1.8131
C -0.5012 -0.9725 0.8002
H 1.7334 0.1933 1.7382
H 0.0456 -1.4896 1.5924
C 0.1981 0.2750 -1.2798
C 2.3911 1.3489 0.0606
O -0.6266 -2.7705 -0.8630
Br -1.4226 0.2898 3.2510
O -3.9510 -1.1498 1.8084
H -1.9446 0.6581 0.8770
C -2.8728 -1.2157 1.2895
C 0.4401 -0.0767 0.0481
N 3.7136 3.3498 -2.4958
C 1.0405 1.1577 -1.9378
C 3.0121 2.6106 -1.9457
H 0.8583 1.4270 -2.9676
H 3.2446 1.7675 0.5730
C 2.1389 1.6974 -1.2661
N -2.4659 -2.1808 0.3825
C 1.5421 0.4637 0.7086
C -1.1483 -2.0794 -0.0309

Rotational constants (GHz): 0.701, 0.235, 0.191

N#Cc1ccc([C@@H]2C(=O)NC(=O)[C@@H]2C=O)cc1, C12H8N2O3

25
N#Cc1ccc([C@@H]2C(=O)NC(=O)[C@@H]2C=O)cc1 C12H8N2O3
C -1.5938 1.6144 -0.7256
H -0.4748 2.5903 0.8375
O -3.0248 2.7203 1.7622
N -2.5455 0.4820 2.0361
C 0.5286 -0.2930 0.1867
C 2.2927 -1.4415 -1.6423
O -1.9748 0.5807 -1.2115
H -3.3794 0.2212 2.5378
C 2.6716 -0.2968 -0.9408
C -2.3267 1.7605 1.5688
C 1.7900 0.2639 -0.0295
H 0.2184 0.6617 2.0446
C 0.1595 -1.4364 -0.5193
H 2.0900 1.1444 0.5247
C 3.1999 -2.0361 -2.5811
C -1.0688 1.6903 0.7011
C -0.3821 0.3929 1.1693
H 0.7526 -2.8980 -1.9733
H 3.6468 0.1370 -1.1047
O -1.5615 -1.5962 2.0055
C -1.5290 -0.4228 1.7529
H -1.6515 2.5665 -1.2734
H -0.8091 -1.8821 -0.3589
C 1.0368 -2.0103 -1.4278
N 3.9347 -2.5129 -3.3386

Rotational constants (GHz): 1.241, 0.260, 0.246

N#Cc1ccc([C@@H]2C(=O)NC(=O)[C@@H]2CCl)cc1, C12H9ClN2O2

26
N#Cc1ccc([C@@H]2C(=O)NC(=O)[C@@H]2CCl)cc1 C12H9ClN2O2
O 1.9672 -3.2208 0.3107
Cl 1.6247 0.6911 2.7504
C 1.5317 -0.5469 -1.8654
H 0.1940 -0.9024 1.7940
C 1.9291 -0.7789 0.5011
C -4.0981 1.6780 0.3459
C 1.3752 0.2117 -0.5486
H -1.9549 3.2250 0.6916
C -1.7117 2.2341 0.3377
N -5.2017 1.9711 0.5386
C -0.3925 1.8702 0.1100
C 1.8763 -2.1330 -0.1949
H -0.8820 -1.3155 -0.9430
H 1.6694 -1.6412 2.4450
C -2.4259 0.0296 -0.3519
C -1.1039 -0.3210 -0.5777
C 1.2744 -0.8157 1.8621
H 1.7970 -2.6049 -2.2478
H 2.9930 -0.5720 0.6435
O 1.4506 -0.1049 -2.9792
H -3.2208 -0.6788 -0.5331
C -2.7317 1.3112 0.1089
H 0.3984 2.5831 0.2958
C -0.0736 0.5931 -0.3458
N 1.7432 -1.8810 -1.5485
H 1.9728 1.1187 -0.5992

Rotational constants (GHz): 0.618, 0.292, 0.241